Calculated conformers (isolated molecules, atoms numbered as in the SMILES, hydrogens last, machine-learned potential, ±0.4 kJ/mol)

N#CC[C@H](C=O)[C@@H]1CO1:

| conformer | shape | ΔE (kJ/mol) |
| --- | --- | --- |
| 1 | C2-C3-C4-C5 -175°; C3-C4-C5-O6 1°; C3-C4-C7-C8 -95° | 0.00 |
| 2 | C2-C3-C4-C5 74°; C3-C4-C5-O6 10°; C3-C4-C7-C8 -94° | 5.93 |
| 3 | C2-C3-C4-C5 -173°; C3-C4-C5-O6 -2°; C3-C4-C7-C8 135° | 7.37 |
| 4 | C2-C3-C4-C5 -70°; C3-C4-C5-O6 -10°; C3-C4-C7-C8 -97° | 8.21 |
| 5 | C2-C3-C4-C5 -67°; C3-C4-C5-O6 -128°; C3-C4-C7-C8 29° | 10.52 |

N#C[C@]1(B(O)O)OCC[C@H]2CC[C@@](Br)(CCO)[C@@H]21:

| conformer | shape | ΔE (kJ/mol) |
| --- | --- | --- |
| 1 | C2-C3-B4-O5 45°; C3-B4-O5-H19 -1°; C3-B4-O6-H20 7°; C12-C13-C15-C16 65°; C13-C15-C16-O17 74°; C2 on C3 axial; B4 on C3 equatorial; C11 on C10 equatorial; C13 on C18 equatorial; hydrogen bond O6-H···O7 2.15 Å | 0.00 |
| 2 | C2-C3-B4-O5 -137°; C3-B4-O5-H19 8°; C3-B4-O6-H20 -2°; C12-C13-C15-C16 -64°; C13-C15-C16-O17 65°; C2 on C3 axial; B4 on C3 equatorial; C11 on C10 equatorial; C13 on C18 equatorial; hydrogen bond O5-H···O7 2.15 Å | 7.59 |
| 3 | C2-C3-B4-O5 40°; C3-B4-O5-H19 -4°; C3-B4-O6-H20 8°; C12-C13-C15-C16 -55°; C13-C15-C16-O17 176°; C2 on C3 axial; B4 on C3 equatorial; C11 on C10 equatorial; C13 on C18 equatorial; hydrogen bond O6-H···O7 2.19 Å | 9.31 |
| 4 | C2-C3-B4-O5 2°; C3-B4-O5-H19 -2°; C3-B4-O6-H20 179°; C12-C13-C15-C16 -56°; C13-C15-C16-O17 175°; C2 on C3 axial; B4 on C3 equatorial; C11 on C10 equatorial; C13 on C18 equatorial | 10.60 |
| 5 | C2-C3-B4-O5 -179°; C3-B4-O5-H19 177°; C3-B4-O6-H20 -2°; C12-C13-C15-C16 -56°; C13-C15-C16-O17 69°; C2 on C3 axial; B4 on C3 equatorial; C11 on C10 equatorial; C13 on C18 equatorial | 12.51 |

N#Cc1ccc(CO/C=C/[N+](=O)[O-])cc1:

| conformer | shape | ΔE (kJ/mol) |
| --- | --- | --- |
| 1 | C5-C6-C7-O8 -37°; C6-C7-O8-C9 -73°; C7-O8-C9-C10 2°; C9-C10-N11-O12 -1° | 0.00 |
| 2 | C5-C6-C7-O8 -90°; C6-C7-O8-C9 -180°; C7-O8-C9-C10 0°; C9-C10-N11-O12 180° | 0.79 |
| 3 | C5-C6-C7-O8 -125°; C6-C7-O8-C9 68°; C7-O8-C9-C10 -173°; C9-C10-N11-O12 -178° | 5.38 |
| 4 | C5-C6-C7-O8 -89°; C6-C7-O8-C9 -180°; C7-O8-C9-C10 180°; C9-C10-N11-O12 0° | 8.40 |

N#Cc1ccc(CO/C=C\[N+](=O)[O-])cc1:

| conformer | shape | ΔE (kJ/mol) |
| --- | --- | --- |
| 1 | C5-C6-C7-O8 25°; C6-C7-O8-C9 76°; C7-O8-C9-C10 -158°; C9-C10-N11-O12 15° | 0.00 |
| 2 | C5-C6-C7-O8 153°; C6-C7-O8-C9 -75°; C7-O8-C9-C10 160°; C9-C10-N11-O12 -18° | 0.04 |
| 3 | C5-C6-C7-O8 -150°; C6-C7-O8-C9 73°; C7-O8-C9-C10 -166°; C9-C10-N11-O12 -171° | 0.33 |